Proton affinities (computed, isolated molecules, 298.15 K, from a machine-learned potential, ±0.5 kcal/mol):

CO[SiH2]OC(F)(F)F:

ion formed: atom, proton affinity (kcal/mol)
C[OH+][SiH2]OC(F)(F)F: O, 181.2
CO[SiH2][OH+]C(F)(F)F: O, 166.5

O=C(O)CCCCCCl:

OC(=[OH+])CCCCCCl: O, 201.6
O=C([OH2+])CCCCCCl: O, 182.2

CC(C)COC(=O)c1cccc(S(C)(=O)=O)c1:

CC(C)COC(=[OH+])c1cccc(S(C)(=O)=O)c1: O, 200.7
CC(C)COC(=O)c1cccc(S(C)(=O)=[OH+])c1: O, 198.0
CC(C)C[OH+]C(=O)c1cccc(S(C)(=O)=O)c1: O, 181.9

CS(=O)(=O)c1ccc(C(F)(F)F)c([N+](=O)[O-])c1:

CS(=O)(=[OH+])c1ccc(C(F)(F)F)c([N+](=O)[O-])c1: O, 184.9

O=Cc1cc(Br)on1:

O=Cc1cc(Br)o[nH+]1: N, 194.0
[OH+]=Cc1cc(Br)on1: O, 182.9

[N-]=[N+]=NC=CC=O:

[N-]=[N+]=NC=CC=[OH+]: O, 204.5